## Computed electron affinities of radicals (isolated molecules, 298.15 K, ±2 kJ/mol)

| radical | anion | electron affinity (kJ/mol) |
| --- | --- | --- |
| [CH2]C(=O)Nc1cc(O)ccn1 | [CH2-]C(=O)Nc1cc(O)ccn1 | 203 |
| CC(=O)[N]c1cc(O)ccn1 | CC(=O)[N-]c1cc(O)ccn1 | 293 |
| CC(=O)Nc1cc([O])ccn1 | CC(=O)Nc1cc([O-])ccn1 | 308 |